# Bonds broken and formed, computed (isolated molecules, 298.15 K, bond dissociation enthalpies in kcal/mol, machine-learned potential, ±0.4 kcal/mol)

O=C1CC1F + ClCl → O=C1CC1(F)Cl + Cl
Broken: C-H in O=C1CC1F 96.9, Cl-Cl in ClCl 57.8
Formed: C-Cl in O=C1CC1(F)Cl 79.0, H-Cl in Cl 103.0
ΔH = 154.7 - 182.0 = -27.3 kcal/mol